Relaxed molecules, calculated positions (Å). Atoms in the order of the SMILES, hydrogens last

C=C[C@@H](N/C=C\NC(C)=O)C(=O)OC

Double bonds: C1=C2, C5=C6, C8=O10, C11=O12

C3 [C@@H]: H18, N4, C11 clockwise seen from C2
C5=C6 Z: N4 and N7 on the same side

atom x y z
C1 -2.403 -1.696 0.002
C2 -2.394 -0.745 -0.927
C3 -1.321 0.312 -1.035
N4 -0.358 0.258 0.035
C5 -0.717 0.882 1.240
C6 0.101 0.936 2.296
N7 1.367 0.342 2.269
C8 2.274 0.495 3.283
C9 3.515 -0.353 3.160
O10 2.082 1.248 4.218
C11 -0.573 0.192 -2.352
O12 0.627 0.156 -2.450
O13 -1.412 0.160 -3.388
C14 -0.772 0.069 -4.670
H15 -1.621 -1.762 0.743
H16 -3.202 -2.422 0.034
H17 -3.185 -0.679 -1.662
H18 -1.826 1.290 -1.078
H19 0.563 0.499 -0.304
H20 -1.716 1.288 1.308
H21 -0.153 1.437 3.213
H22 1.547 -0.350 1.561
H23 3.732 -0.629 2.130
H24 3.377 -1.262 3.744
H25 4.352 0.195 3.579
H26 -0.116 0.920 -4.822
H27 -1.577 0.065 -5.395
H28 -0.192 -0.848 -4.732

CN(C)[C@@H](O)/C=C\CC(=O)O

Double bonds: C6=C7, C9=O10

C4 [C@@H]: H18, O5, C6 clockwise seen from N2
C6=C7 Z: C4 and C8 on the same side

atom x y z
C1 1.974 -1.212 -0.105
N2 0.996 -0.139 0.024
C3 1.660 1.166 0.018
C4 0.136 -0.326 1.190
O5 0.814 -0.188 2.429
C6 -0.980 0.678 1.202
C7 -2.017 0.655 0.364
C8 -2.242 -0.357 -0.722
C9 -1.814 0.175 -2.086
O10 -2.598 0.457 -2.952
O11 -0.497 0.311 -2.255
H12 2.726 -1.192 0.693
H13 1.466 -2.176 -0.093
H14 2.492 -1.109 -1.056
H15 0.913 1.954 0.061
H16 2.348 1.277 0.859
H17 2.214 1.268 -0.913
H18 -0.267 -1.340 1.106
H19 1.332 -0.978 2.590
H20 -0.904 1.452 1.955
H21 -2.762 1.437 0.444
H22 -3.297 -0.604 -0.798
H23 -1.683 -1.273 -0.521
H24 -0.009 0.066 -1.429

CP(C)[C@@H]1C[C@H]1S

atom x y z
C1 0.566 1.668 1.239
P2 1.122 0.102 0.458
C3 0.917 -1.032 1.888
C4 -0.386 -0.317 -0.461
C5 -0.306 -1.377 -1.531
C6 -0.453 0.063 -1.920
S7 -2.006 0.532 -2.649
H8 0.472 2.439 0.476
H9 1.311 1.998 1.962
H10 -0.393 1.551 1.747
H11 1.063 -2.059 1.558
H12 -0.070 -0.940 2.342
H13 1.674 -0.808 2.639
H14 -1.329 -0.260 0.073
H15 0.653 -1.841 -1.714
H16 -1.167 -2.015 -1.660
H17 0.421 0.540 -2.342
H18 -2.088 1.753 -2.105